Calculated conformers of O=P(O)(O)O/C=C\Cl (gas phase, atoms numbered as in the SMILES, hydrogens last, ±0.004 eV)

| conformer | shape | energy above the lowest (eV) |
| --- | --- | --- |
| 1 | O1-P2-O3-H9 42°; O1-P2-O4-H10 22°; O1-P2-O5-C6 34°; P2-O5-C6-C7 164° | 0.000 |
| 2 | O1-P2-O3-H9 -176°; O1-P2-O4-H10 42°; O1-P2-O5-C6 30°; P2-O5-C6-C7 164° | 0.024 |
| 3 | O1-P2-O3-H9 31°; O1-P2-O4-H10 31°; O1-P2-O5-C6 -180°; P2-O5-C6-C7 173° | 0.063 |
| 4 | O1-P2-O3-H9 70°; O1-P2-O4-H10 -14°; O1-P2-O5-C6 -14°; P2-O5-C6-C7 -77° | 0.066 |
| 5 | O1-P2-O3-H9 -167°; O1-P2-O4-H10 -63°; O1-P2-O5-C6 12°; P2-O5-C6-C7 77° | 0.098 |